## Electron affinities of radicals (calculated, gas phase, 298.15 K, ±1.9 kJ/mol)

{"radical": "N#CCCC(=O)[CH]O", "anion": "N#CCCC(=O)[CH-]O", "electron_affinity_kj_per_mol": 190.8}
{"radical": "N#C[CH]CC(=O)CO", "anion": "N#C[CH-]CC(=O)CO", "electron_affinity_kj_per_mol": 201.6}
{"radical": "N#CC[CH]C(=O)CO", "anion": "N#CC[CH-]C(=O)CO", "electron_affinity_kj_per_mol": 263.9}
{"radical": "N#CCCC(=O)C[O]", "anion": "N#CCCC(=O)C[O-]", "electron_affinity_kj_per_mol": 273.0}